Computed positions (Å) and forces (eV/Å, ±0.009), one bond to hydrogen stretched or pressed. Atoms in the order of the SMILES, hydrogens last

| molecule | bond | relaxed length (Å) | length (Å) | force on H, away from its neighbour (eV/Å) | energy above the relaxed shape (eV) |
| --- | --- | --- | --- | --- | --- |
| NC(O)(O)Cc1ccc(F)cc1 | N1–H13 | 1.011 | 1.213 | -4.801 | 0.598 |
| NCC[C@@H](S)N=O | C2–H10 | 1.095 | 1.203 | -2.476 | 0.150 |
| C=CO[C@@H](C=C)/C=C/Br | C2–H12 | 1.081 | 1.190 | -2.834 | 0.172 |
| Nc1ccc(C(=O)CCC(=O)OC(F)(F)F)cc1 | C4–H22 | 1.082 | 0.953 | 6.648 | 0.378 |
| COc1ccc(C(=O)/C=C/[C@@H](O)OC(C)=O)cc1 | C15–H29 | 1.084 | 1.192 | -2.750 | 0.164 |
| CC#C/C=C\N=[N+]=[N-] | C1–H9 | 1.088 | 1.001 | 3.763 | 0.151 |
| C[S@@](=O)/C=C/C=C/C=C\CF | C1–H14 | 1.088 | 1.416 | -4.553 | 1.006 |

NC(O)(O)Cc1ccc(F)cc1

Positions:
N1 -0.911 -1.135 1.846
C2 0.482 -0.744 1.833
O3 1.193 -1.655 2.622
O4 0.553 0.563 2.330
C5 1.184 -0.749 0.475
C6 0.450 0.026 -0.581
C7 0.481 1.422 -0.604
C8 -0.212 2.140 -1.570
C9 -0.939 1.443 -2.518
F10 -1.609 2.132 -3.459
C11 -0.996 0.063 -2.534
C12 -0.295 -0.637 -1.556
H13 -1.012 -2.302 1.530
H14 -1.433 -0.582 1.177
H15 0.749 -1.699 3.474
H16 -0.147 0.646 2.985
H17 2.183 -0.343 0.634
H18 1.294 -1.789 0.171
H19 1.049 1.950 0.149
H20 -0.192 3.219 -1.598
H21 -1.567 -0.444 -3.297
H22 -0.319 -1.719 -1.562

Forces:
N1 -0.458 -4.245 -0.768
C2 0.113 -0.295 -0.151
O3 0.017 0.056 0.053
O4 -0.119 -0.029 0.008
C5 0.043 0.015 0.014
C6 -0.031 -0.023 -0.029
C7 0.022 0.014 0.020
C8 -0.013 -0.006 -0.025
C9 -0.010 0.017 0.001
F10 0.010 -0.010 0.014
C11 0.001 -0.015 -0.007
C12 0.025 0.019 0.012
H13 0.461 4.667 1.050
H14 -0.046 -0.169 -0.172
H15 0.005 -0.010 -0.039
H16 0.007 0.008 0.014
H17 -0.010 -0.002 -0.004
H18 -0.004 -0.001 0.006
H19 0.000 -0.003 -0.004
H20 0.002 0.014 0.003
H21 -0.007 0.002 0.002
H22 -0.006 -0.004 0.004

NCC[C@@H](S)N=O

Positions:
N1 0.945 1.745 0.227
C2 0.803 0.793 -0.871
C3 -0.524 0.056 -0.758
C4 -0.597 -0.784 0.504
S5 -2.227 -1.549 0.619
N6 0.363 -1.923 0.362
O7 0.950 -2.171 1.386
H8 1.882 2.120 0.255
H9 0.320 2.529 0.094
H10 0.870 1.298 -1.961
H11 1.623 0.077 -0.804
H12 -1.346 0.774 -0.751
H13 -0.664 -0.596 -1.622
H14 -0.355 -0.219 1.401
H15 -2.035 -2.104 1.821

Forces:
N1 0.002 -0.066 -0.160
C2 0.133 1.035 -1.905
C3 -0.025 0.066 -0.089
C4 0.012 -0.006 -0.005
S5 -0.004 0.010 -0.022
N6 0.001 0.006 0.006
O7 0.012 -0.006 0.005
H8 -0.001 -0.007 0.001
H9 -0.015 -0.002 0.015
H10 -0.133 -1.084 2.223
H11 0.004 0.057 -0.093
H12 0.007 -0.010 0.002
H13 0.003 0.007 0.001
H14 0.000 0.001 0.005
H15 0.005 0.001 0.015

C=CO[C@@H](C=C)/C=C/Br

Positions:
C1 2.171 -0.376 -1.300
C2 1.619 0.811 -1.053
O3 0.425 1.083 -0.468
C4 -0.378 -0.022 -0.080
C5 0.126 -0.645 1.192
C6 0.262 -1.956 1.368
C7 -1.782 0.476 0.122
C8 -2.134 1.747 -0.018
Br9 -3.900 2.333 0.270
H10 1.727 -1.315 -1.016
H11 3.128 -0.394 -1.797
H12 2.159 1.828 -1.354
H13 -0.380 -0.770 -0.880
H14 0.333 0.054 1.994
H15 0.581 -2.368 2.313
H16 0.054 -2.654 0.567
H17 -2.507 -0.271 0.417
H18 -1.453 2.532 -0.304

Forces:
C1 0.080 0.093 -0.047
C2 1.124 2.274 -0.631
O3 0.116 0.088 -0.069
C4 -0.002 -0.035 0.032
C5 -0.016 0.011 -0.020
C6 -0.004 0.005 -0.021
C7 0.008 -0.010 0.003
C8 0.003 0.039 -0.008
Br9 0.011 -0.011 -0.004
H10 -0.019 0.000 0.012
H11 -0.007 -0.006 0.006
H12 -1.290 -2.419 0.720
H13 -0.005 -0.007 -0.005
H14 0.008 0.003 0.006
H15 0.007 -0.012 0.022
H16 -0.002 -0.001 0.001
H17 0.001 -0.001 -0.003
H18 -0.012 -0.011 0.007

Nc1ccc(C(=O)CCC(=O)OC(F)(F)F)cc1

Positions:
N1 0.736 -0.690 -5.261
C2 0.629 -0.498 -3.894
C3 0.098 0.689 -3.381
C4 0.045 0.897 -2.013
C5 0.517 -0.068 -1.122
C6 0.480 0.112 0.345
O7 0.874 -0.754 1.105
C8 -0.057 1.417 0.909
C9 0.008 1.411 2.423
C10 -0.917 0.377 2.992
O11 -1.915 -0.043 2.495
O12 -0.474 -0.003 4.249
C13 -1.213 -0.921 4.942
F14 -1.305 -2.073 4.304
F15 -2.433 -0.481 5.207
F16 -0.585 -1.123 6.088
C17 1.047 -1.254 -1.640
C18 1.107 -1.468 -3.002
H19 0.107 -0.151 -5.829
H20 0.814 -1.645 -5.561
H21 -0.269 1.447 -4.060
H22 -0.325 1.713 -1.688
H23 -1.085 1.552 0.570
H24 0.528 2.247 0.508
H25 1.015 1.212 2.780
H26 -0.306 2.376 2.826
H27 1.410 -2.000 -0.948
H28 1.525 -2.387 -3.391

Forces:
N1 0.017 0.006 0.015
C2 -0.007 0.014 -0.033
C3 0.051 -0.117 -0.037
C4 2.487 -5.483 -2.137
C5 0.053 -0.105 -0.069
C6 -0.016 0.033 -0.031
O7 0.016 -0.026 0.019
C8 0.027 -0.023 -0.002
C9 -0.017 0.018 -0.008
C10 -0.003 -0.017 0.003
O11 -0.001 0.005 -0.007
O12 0.000 0.003 0.009
C13 0.017 0.020 0.001
F14 -0.008 -0.019 -0.009
F15 -0.009 0.005 -0.003
F16 0.002 -0.001 0.005
C17 0.010 -0.009 0.069
C18 0.003 -0.014 -0.035
H19 -0.009 0.005 -0.002
H20 -0.003 -0.016 -0.008
H21 -0.007 0.012 0.002
H22 -2.575 5.688 2.282
H23 -0.018 0.006 -0.009
H24 -0.005 0.007 -0.007
H25 0.004 0.003 -0.003
H26 0.002 -0.007 -0.002
H27 -0.001 -0.002 -0.009
H28 -0.009 0.012 0.006

COc1ccc(C(=O)/C=C/[C@@H](O)OC(C)=O)cc1

Positions:
C1 1.214 -5.647 -3.069
O2 1.554 -4.272 -3.108
C3 1.050 -3.483 -2.131
C4 0.226 -3.935 -1.100
C5 -0.232 -3.034 -0.150
C6 0.119 -1.686 -0.200
C7 -0.422 -0.782 0.848
O8 -1.273 -1.171 1.630
C9 0.100 0.611 0.928
C10 -0.509 1.506 1.705
C11 -0.038 2.909 1.865
O12 0.962 3.205 0.959
O13 -1.204 3.743 1.658
C14 -0.998 5.047 1.906
C15 -2.246 5.848 1.706
O16 0.075 5.494 2.238
C17 0.946 -1.248 -1.242
C18 1.403 -2.134 -2.199
H19 1.567 -6.113 -2.148
H20 0.136 -5.788 -3.159
H21 1.712 -6.100 -3.919
H22 -0.061 -4.973 -1.029
H23 -0.878 -3.365 0.650
H24 0.973 0.901 0.364
H25 -1.385 1.221 2.274
H26 0.293 3.098 2.889
H27 1.308 4.067 1.215
H28 -2.569 5.754 0.672
H29 -2.030 6.991 1.968
H30 -3.039 5.455 2.338
H31 1.225 -0.209 -1.325
H32 2.036 -1.805 -3.011

Forces:
C1 -0.003 0.001 0.009
O2 -0.008 -0.020 -0.001
C3 0.016 0.024 -0.007
C4 -0.013 -0.047 0.011
C5 -0.017 0.019 0.007
C6 0.014 0.013 0.001
C7 -0.009 0.000 0.001
O8 0.009 0.004 -0.009
C9 -0.020 0.023 0.026
C10 0.003 -0.036 -0.007
C11 0.026 0.003 -0.004
O12 -0.021 -0.002 0.005
O13 -0.037 0.013 -0.011
C14 0.044 0.110 0.020
C15 0.437 2.373 0.552
O16 0.032 -0.022 0.009
C17 -0.027 -0.018 0.016
C18 0.020 -0.001 -0.026
H19 -0.001 0.004 -0.009
H20 0.012 0.003 0.000
H21 -0.002 0.003 0.000
H22 0.006 0.012 -0.007
H23 0.006 -0.003 0.001
H24 0.009 0.001 -0.007
H25 0.005 0.003 -0.009
H26 -0.002 0.004 0.001
H27 0.003 0.002 0.003
H28 0.008 0.081 0.001
H29 -0.495 -2.637 -0.601
H30 0.006 0.081 0.025
H31 0.009 0.018 -0.001
H32 -0.010 -0.008 0.010

CC#C/C=C\N=[N+]=[N-]

Positions:
C1 1.507 -2.561 -0.476
C2 0.475 -1.590 -0.131
C3 -0.373 -0.777 0.151
C4 -1.386 0.159 0.486
C5 -1.242 1.490 0.405
N6 -0.035 2.065 -0.032
N7 -0.021 3.301 -0.065
N8 0.129 4.422 -0.142
H9 1.202 -3.148 -1.227
H10 2.420 -2.055 -0.786
H11 1.741 -3.194 0.378
H12 -2.339 -0.218 0.828
H13 -2.050 2.157 0.675

Forces:
C1 1.116 2.062 2.680
C2 0.009 0.038 0.048
C3 -0.011 0.023 -0.002
C4 -0.016 -0.031 0.004
C5 0.031 0.011 -0.004
N6 -0.024 -0.022 0.009
N7 0.023 0.068 -0.010
N8 -0.011 -0.041 0.004
H9 -1.148 -2.208 -2.823
H10 0.016 0.037 0.060
H11 0.022 0.055 0.035
H12 0.001 -0.002 0.002
H13 -0.008 0.012 -0.001

C[S@@](=O)/C=C/C=C/C=C\CF

Positions:
C1 1.181 0.887 -4.423
S2 1.951 -0.320 -3.331
O3 2.918 0.420 -2.488
C4 0.514 -0.623 -2.343
C5 0.548 -0.344 -1.034
C6 -0.541 -0.605 -0.122
C7 -0.487 -0.294 1.189
C8 -1.583 -0.550 2.100
C9 -1.598 -0.298 3.419
C10 -0.480 0.277 4.216
F11 -0.969 1.311 5.009
H12 1.943 1.201 -5.131
H13 0.846 1.727 -3.819
H14 0.099 0.280 -5.105
H15 -0.325 -1.099 -2.839
H16 1.454 0.111 -0.644
H17 -1.437 -1.072 -0.521
H18 0.417 0.166 1.568
H19 -2.468 -0.994 1.659
H20 -2.486 -0.540 3.990
H21 -0.057 -0.467 4.892
H22 0.313 0.687 3.597

Forces:
C1 -2.865 -1.686 -1.761
S2 -0.157 -0.196 -0.104
O3 -0.067 0.083 -0.058
C4 -0.044 -0.030 0.030
C5 0.055 0.014 -0.027
C6 -0.042 0.001 0.055
C7 0.025 -0.006 -0.049
C8 -0.022 0.001 -0.004
C9 -0.009 -0.012 0.014
C10 -0.013 -0.010 0.021
F11 0.000 0.005 -0.001
H12 -0.171 -0.103 -0.199
H13 -0.246 -0.057 -0.085
H14 3.488 1.958 2.174
H15 0.046 0.024 0.012
H16 -0.016 -0.003 0.003
H17 0.011 0.002 -0.001
H18 -0.004 -0.001 0.000
H19 0.010 0.004 0.005
H20 0.004 0.001 -0.007
H21 -0.003 0.006 -0.007
H22 0.018 0.004 -0.007